# Enthalpies of homolysis, computed (gas phase, 298.15 K, from a machine-learned potential, ±2 kJ/mol)

## COC(=O)c1cccc(S(=O)(=O)NCC2CC2)c1

bond  radicals formed                                             enthalpy of homolysis (kJ/mol)
C-O   methyl radical, [CH3] + [O]C(=O)c1cccc(S(=O)(=O)NCC2CC2)c1  371
C-O   methoxy radical, C[O] + O=[C]c1cccc(S(=O)(=O)NCC2CC2)c1     425
C-C   CO[C]=O + O=S(=O)(NCC1CC1)c1c[c]ccc1                        451
C-S   COC(=O)c1c[c]ccc1 + O=[S](=O)NCC1CC1                        355
N-S   COC(=O)c1cccc([S](=O)=O)c1 + [NH]CC1CC1                     315
C-N   COC(=O)c1cccc(S([NH])(=O)=O)c1 + [CH2]C1CC1                 368
C-C   [CH2]NS(=O)(=O)c1cccc(C(=O)OC)c1 + [CH]1CC1                 398
C-H   [CH2]OC(=O)c1cccc(S(=O)(=O)NCC2CC2)c1 + hydrogen atom, [H]  416
C-H   COC(=O)c1[c]ccc(S(=O)(=O)NCC2CC2)c1 + hydrogen atom, [H]    479
C-H   COC(=O)c1c[c]cc(S(=O)(=O)NCC2CC2)c1 + hydrogen atom, [H]    475
C-H   COC(=O)c1cc[c]c(S(=O)(=O)NCC2CC2)c1 + hydrogen atom, [H]    479
N-H   COC(=O)c1cccc(S(=O)(=O)[N]CC2CC2)c1 + hydrogen atom, [H]    436
C-H   COC(=O)c1cccc(S(=O)(=O)N[CH]C2CC2)c1 + hydrogen atom, [H]   393
C-H   COC(=O)c1cccc(S(=O)(=O)NC[C]2CC2)c1 + hydrogen atom, [H]    452
C-H   COC(=O)c1cccc(S(=O)(=O)NCC2[CH]C2)c1 + hydrogen atom, [H]   457
C-H   COC(=O)c1[c]c(S(=O)(=O)NCC2CC2)ccc1 + hydrogen atom, [H]    481

## O=C(Nc1cccnc1)C1CCCC1

bond  radicals formed                                enthalpy of homolysis (kJ/mol)
C-N   O=[C]C1CCCC1 + [NH]c1cccnc1                    352
C-N   [NH]C(=O)C1CCCC1 + [c]1cccnc1                  463
C-C   O=[C]Nc1cccnc1 + [CH]1CCCC1                    356
N-H   O=C([N]c1cccnc1)C1CCCC1 + hydrogen atom, [H]   407
C-H   O=C(Nc1[c]ccnc1)C1CCCC1 + hydrogen atom, [H]   473
C-H   O=C(Nc1c[c]cnc1)C1CCCC1 + hydrogen atom, [H]   473
C-H   O=C(Nc1cc[c]nc1)C1CCCC1 + hydrogen atom, [H]   454
C-H   O=C(Nc1[c]nccc1)C1CCCC1 + hydrogen atom, [H]   443
C-H   O=C(Nc1cccnc1)[C]1CCCC1 + hydrogen atom, [H]   371
C-H   O=C(Nc1cccnc1)C1[CH]CCC1 + hydrogen atom, [H]  406
C-H   O=C(Nc1cccnc1)C1C[CH]CC1 + hydrogen atom, [H]  404

## C=CC1CNC1=O

bond  radicals formed                      enthalpy of homolysis (kJ/mol)
C-C   vinyl radical, [CH]=C + O=C1[CH]CN1  423
C-H   [CH]=CC1CNC1=O + hydrogen atom, [H]  467
C-H   C=[C]C1CNC1=O + hydrogen atom, [H]   455
C-H   C=C[C]1CNC1=O + hydrogen atom, [H]   356
C-H   C=CC1[CH]NC1=O + hydrogen atom, [H]  410
N-H   C=CC1C[N]C1=O + hydrogen atom, [H]   454

## CC(=O)Oc1cc(F)ccc1[N+](=O)[O-]

bond  radicals formed                                          enthalpy of homolysis (kJ/mol)
C-C   methyl radical, [CH3] + O=[C]Oc1cc(F)ccc1[N+](=O)[O-]    406
C-O   acetyl radical, C[C]=O + [O]c1cc(F)ccc1[N+](=O)[O-]      337
C-O   CC([O])=O + O=[N+]([O-])c1[c]cc(F)cc1                    413
C-F   CC(=O)Oc1c[c]ccc1[N+](=O)[O-] + fluorine atom, [F]       528
C-H   [CH2]C(=O)Oc1cc(F)ccc1[N+](=O)[O-] + hydrogen atom, [H]  414
C-H   CC(=O)Oc1[c]c(F)ccc1[N+](=O)[O-] + hydrogen atom, [H]    493
C-H   CC(=O)Oc1cc(F)[c]cc1[N+](=O)[O-] + hydrogen atom, [H]    488
C-H   CC(=O)Oc1cc(F)c[c]c1[N+](=O)[O-] + hydrogen atom, [H]    483
C-N   CC(=O)Oc1[c]ccc(F)c1 + O=[N+][O-]                        296

## C1CCC2CCNCCC2CSC1

bond  radicals formed                            enthalpy of homolysis (kJ/mol)
C-H   [CH]1CCC2CCNCCC2CSC1 + hydrogen atom, [H]  394
C-H   [CH]1CCSCC2CCNCCC2C1 + hydrogen atom, [H]  394
C-H   [CH]1CCCSCC2CCNCCC12 + hydrogen atom, [H]  390
C-H   C1CC[C]2CCNCCC2CSC1 + hydrogen atom, [H]   381
C-H   [CH]1CNCCC2CSCCCCC12 + hydrogen atom, [H]  394
C-H   [CH]1CC2CCCCSCC2CCN1 + hydrogen atom, [H]  371
N-H   C1CCC2CC[N]CCC2CSC1 + hydrogen atom, [H]   389
C-H   [CH]1CC2CSCCCCC2CCN1 + hydrogen atom, [H]  373
C-H   [CH]1CNCCC2CCCCSCC12 + hydrogen atom, [H]  402
C-H   C1CCC2CCNCC[C]2CSC1 + hydrogen atom, [H]   371
C-H   [CH]1SCCCCC2CCNCCC12 + hydrogen atom, [H]  373
C-H   [CH]1CCCC2CCNCCC2CS1 + hydrogen atom, [H]  369